# Enthalpies of isomers of C5H6N2O4 (computed, isolated molecules, 298.15 K, ±0.9 kJ/mol)

isomer	enthalpy above the lowest of these (kJ/mol)
O=C1N[C@H]([N+](=O)[O-])[C@H]1[C@@H]1CO1	0.0
O=C1N[C@H]([N+](=O)[O-])[C@H]1[C@H]1CO1	0.8
O=C1N[C@H]([N+](=O)[O-])[C@@H]1[C@H]1CO1	3.4
O=C1N[C@H]([N+](=O)[O-])[C@@H]1[C@@H]1CO1	8.9